Enthalpies of homolysis of O=C1CCC(c2ccccc2)CC1Br, computed (isolated molecules, 298.15 K, ±2 kJ/mol)

bond: radicals formed, enthalpy of homolysis (kJ/mol)
C-Br: O=C1[CH]CC(c2ccccc2)CC1 + [Br] (bromine atom), 258
C-H: O=C1CC[C](c2ccccc2)CC1Br + [H] (hydrogen atom), 372
C-H: O=C1CCC(c2ccccc2)C[C]1Br + [H] (hydrogen atom), 374
C-H: O=C1[CH]CC(c2ccccc2)CC1Br + [H] (hydrogen atom), 385
C-H: O=C1CCC(c2ccccc2)[CH]C1Br + [H] (hydrogen atom), 400
C-H: O=C1C[CH]C(c2ccccc2)CC1Br + [H] (hydrogen atom), 413
C-C: O=C1CC[CH]CC1Br + [c]1ccccc1 (phenyl radical), 429
C-H: O=C1CCC(c2[c]cccc2)CC1Br + [H] (hydrogen atom), 468
C-H: O=C1CCC(c2c[c]ccc2)CC1Br + [H] (hydrogen atom), 471
C-H: O=C1CCC(c2cc[c]cc2)CC1Br + [H] (hydrogen atom), 473